Proton affinities (calculated, isolated molecules, 298.15 K, machine-learned potential, ±0.5 kcal/mol)

CCCOC(=O)C(N)C1CC1:

{"ion_formed": "CCCOC(=O)C([NH3+])C1CC1", "atom": "N", "proton_affinity_kcal_per_mol": 224.0}
{"ion_formed": "CCCOC(=[OH+])C(N)C1CC1", "atom": "O", "proton_affinity_kcal_per_mol": 215.4}

ONc1c(CC2CCc3n[nH]nc3O2)ccc2c1CCCC2:

{"ion_formed": "O[NH2+]c1c(CC2CCc3n[nH]nc3O2)ccc2c1CCCC2", "atom": "N", "proton_affinity_kcal_per_mol": 227.7}
{"ion_formed": "ONc1c(CC2CCc3n[nH][nH+]c3O2)ccc2c1CCCC2", "atom": "N", "proton_affinity_kcal_per_mol": 215.7}
{"ion_formed": "ONc1c(CC2CCc3[nH+][nH]nc3O2)ccc2c1CCCC2", "atom": "N", "proton_affinity_kcal_per_mol": 209.2}

C#CCC=CCCO:

{"ion_formed": "C#CCC=CCC[OH2+]", "atom": "O", "proton_affinity_kcal_per_mol": 199.8}

C=CN1CCOC(C#N)C1:

{"ion_formed": "C=C[NH+]1CCOC(C#N)C1", "atom": "N", "proton_affinity_kcal_per_mol": 210.3}
{"ion_formed": "C=CN1CCOC(C#[NH+])C1", "atom": "N", "proton_affinity_kcal_per_mol": 190.2}
{"ion_formed": "C=CN1CC[OH+]C(C#N)C1", "atom": "O", "proton_affinity_kcal_per_mol": 180.4}

NNC1(N)CNCC1Br:

{"ion_formed": "NNC1(N)C[NH2+]CC1Br", "atom": "N", "proton_affinity_kcal_per_mol": 228.0}
{"ion_formed": "NNC1([NH3+])CNCC1Br", "atom": "N", "proton_affinity_kcal_per_mol": 227.2}
{"ion_formed": "N[NH2+]C1(N)CNCC1Br", "atom": "N", "proton_affinity_kcal_per_mol": 225.5}
{"ion_formed": "NC1(N[NH3+])CNCC1Br", "atom": "N", "proton_affinity_kcal_per_mol": 220.7}